Bond strengths (calculated, isolated molecules, 298.15 K, machine-learned potential, ±0.5 kcal/mol):

**NCCNS(=O)(=O)c1cccc(C(=O)O)c1**

| bond | radicals formed | bond dissociation enthalpy (kcal/mol) |
| --- | --- | --- |
| C-H | NCCNS(=O)(=O)c1[c]c(C(=O)O)ccc1 + [H] (hydrogen atom) | 114.6 |
| C-H | NCCNS(=O)(=O)c1cc[c]c(C(=O)O)c1 + [H] (hydrogen atom) | 114.2 |
| C-H | NCCNS(=O)(=O)c1[c]ccc(C(=O)O)c1 + [H] (hydrogen atom) | 114.1 |
| C-H | NCCNS(=O)(=O)c1c[c]cc(C(=O)O)c1 + [H] (hydrogen atom) | 113.2 |
| O-H | NCCNS(=O)(=O)c1cccc(C([O])=O)c1 + [H] (hydrogen atom) | 109.8 |
| C-O | NCCNS(=O)(=O)c1cccc([C]=O)c1 + [OH] (hydroxyl radical) | 109.7 |
| C-C | NCCNS(=O)(=O)c1c[c]ccc1 + O=[C]O | 106.1 |
| N-H | NCC[N]S(=O)(=O)c1cccc(C(=O)O)c1 + [H] (hydrogen atom) | 102.5 |
| N-H | [NH]CCNS(=O)(=O)c1cccc(C(=O)O)c1 + [H] (hydrogen atom) | 100.7 |
| C-H | NC[CH]NS(=O)(=O)c1cccc(C(=O)O)c1 + [H] (hydrogen atom) | 94.2 |
| C-H | N[CH]CNS(=O)(=O)c1cccc(C(=O)O)c1 + [H] (hydrogen atom) | 93.6 |
| C-N | [CH2]CN + [NH]S(=O)(=O)c1cccc(C(=O)O)c1 | 92.5 |
| C-N | [NH2] (amino radical) + [CH2]CNS(=O)(=O)c1cccc(C(=O)O)c1 | 88.3 |
| C-S | NCCN[S](=O)=O + O=C(O)c1c[c]ccc1 | 84.2 |
| C-C | [CH2]N + [CH2]NS(=O)(=O)c1cccc(C(=O)O)c1 | 80.3 |
| N-S | [NH]CCN + O=C(O)c1cccc([S](=O)=O)c1 | 75.9 |

**CSc1cnccc1Br**

| bond | radicals formed | bond dissociation enthalpy (kcal/mol) |
| --- | --- | --- |
| C-H | CSc1cnc[c]c1Br + [H] (hydrogen atom) | 113.8 |
| C-H | CSc1[c]nccc1Br + [H] (hydrogen atom) | 108.3 |
| C-H | CSc1cn[c]cc1Br + [H] (hydrogen atom) | 107.7 |
| C-H | [CH2]Sc1cnccc1Br + [H] (hydrogen atom) | 95.4 |
| C-S | C[S] + Brc1[c]cncc1 | 86.7 |
| C-Br | CSc1[c]ccnc1 + [Br] (bromine atom) | 79.7 |
| C-S | [CH3] (methyl radical) + [S]c1cnccc1Br | 68.0 |

**N#CCC(=O)C(O)C(=O)O**

| bond | radicals formed | bond dissociation enthalpy (kcal/mol) |
| --- | --- | --- |
| O-H | N#CCC(=O)C(O)C([O])=O + [H] (hydrogen atom) | 113.7 |
| O-H | N#CCC(=O)C([O])C(=O)O + [H] (hydrogen atom) | 112.2 |
| C-O | N#CCC(=O)C(O)[C]=O + [OH] (hydroxyl radical) | 110.5 |
| C-C | [C]#N + [CH2]C(=O)C(O)C(=O)O | 109.6 |
| C-H | N#C[CH]C(=O)C(O)C(=O)O + [H] (hydrogen atom) | 89.8 |
| C-O | N#CCC(=O)[CH]C(=O)O + [OH] (hydroxyl radical) | 88.6 |
| C-C | [CH2]C#N + O=[C]C(O)C(=O)O | 77.7 |
| C-H | N#CCC(=O)[C](O)C(=O)O + [H] (hydrogen atom) | 76.8 |
| C-C | N#CCC(=O)[CH]O + O=[C]O | 70.3 |
| C-C | N#CC[C]=O + O=C(O)[CH]O | 69.4 |